**Conformers, computed (isolated molecules, atoms numbered as in the SMILES, hydrogens last, ±0.4 kJ/mol)**

**C(=N\[C@@]12CCCC[C@@H]1CC2)/C1CC1**

conformer: shape, ΔE (kJ/mol)
- 1: C1-N2-C3-C4 89°; N2-C1-C11-C12 40°, 0.00
- 2: C1-N2-C3-C4 93°; N2-C1-C11-C12 49°, 0.22
- 3: C1-N2-C3-C4 12°; N2-C1-C11-C12 -36°, 0.57
- 4: C1-N2-C3-C4 -79°; N2-C1-C11-C12 148°, 1.28
- 5: C1-N2-C3-C4 50°; N2-C1-C11-C12 -147°, 3.23

**C(=N\[C@@]12CCCC[C@H]1CC2)/C1CC1**

- 1: C1-N2-C3-C4 79°; N2-C1-C11-C12 146°; N2 on C3 axial; C10 on C3 equatorial; C9 on C8 equatorial, 0.00
- 2: C1-N2-C3-C4 72°; N2-C1-C11-C12 143°; N2 on C3 axial; C10 on C3 equatorial; C9 on C8 equatorial, 0.09
- 3: C1-N2-C3-C4 78°; N2-C1-C11-C12 -33°; N2 on C3 axial; C10 on C3 equatorial; C9 on C8 equatorial, 0.65
- 4: C1-N2-C3-C4 30°; N2-C1-C11-C12 30°; N2 on C3 axial; C10 on C3 equatorial; C9 on C8 equatorial, 1.76

**CO[C@@H]1CCS[C@@H](NC[C@@H]2C[C@@H](P(C)C)N2C(N)=O)CC1**

- 1: C1-O2-C3-C4 -172°; S6-C7-N8-C9 -59°; C7-N8-C9-C10 96°; N8-C9-C10-C11 176°; C11-C12-P13-C14 -62°; hydrogen bond N8-H···O19 2.00 Å, 0.00
- 2: C1-O2-C3-C4 -155°; S6-C7-N8-C9 -71°; C7-N8-C9-C10 -57°; N8-C9-C10-C11 77°; C11-C12-P13-C14 -63°; hydrogen bond N8-H···O19 2.22 Å, 5.45
- 3: C1-O2-C3-C4 68°; S6-C7-N8-C9 -78°; C7-N8-C9-C10 -180°; N8-C9-C10-C11 -173°; C11-C12-P13-C14 -64°; hydrogen bond N8-H···O19 1.99 Å, 5.87
- 4: C1-O2-C3-C4 -159°; S6-C7-N8-C9 -49°; C7-N8-C9-C10 -63°; N8-C9-C10-C11 -84°; C11-C12-P13-C14 -50°, 8.74
- 5: C1-O2-C3-C4 -171°; S6-C7-N8-C9 -58°; C7-N8-C9-C10 163°; N8-C9-C10-C11 59°; C11-C12-P13-C14 50°, 8.77

**CO[C@@H]1CCS[C@@H](NC[C@H]2C[C@H](P(C)C)N2C(N)=O)CC1**

- 1: C1-O2-C3-C4 69°; S6-C7-N8-C9 -59°; C7-N8-C9-C10 -173°; N8-C9-C10-C11 173°; C11-C12-P13-C14 -40°; hydrogen bond N8-H···O19 1.99 Å, 0.00
- 2: C1-O2-C3-C4 -154°; S6-C7-N8-C9 55°; C7-N8-C9-C10 169°; N8-C9-C10-C11 180°; C11-C12-P13-C14 -51°; hydrogen bond N18-H···N8 2.07 Å, 3.03
- 3: C1-O2-C3-C4 -166°; S6-C7-N8-C9 -64°; C7-N8-C9-C10 -163°; N8-C9-C10-C11 -174°; C11-C12-P13-C14 -79°, 8.14
- 4: C1-O2-C3-C4 -159°; S6-C7-N8-C9 -77°; C7-N8-C9-C10 168°; N8-C9-C10-C11 -66°; C11-C12-P13-C14 47°, 8.60
- 5: C1-O2-C3-C4 -154°; S6-C7-N8-C9 -85°; C7-N8-C9-C10 78°; N8-C9-C10-C11 60°; C11-C12-P13-C14 -38°, 9.52

**CO[C@@H]1CCS[C@H](NC[C@@H]2C[C@H](P(C)C)N2C(N)=O)CC1**

- 1: C1-O2-C3-C4 -170°; S6-C7-N8-C9 60°; C7-N8-C9-C10 -180°; N8-C9-C10-C11 -72°; C11-C12-P13-C14 -63°, 0.00
- 2: C1-O2-C3-C4 -159°; S6-C7-N8-C9 57°; C7-N8-C9-C10 82°; N8-C9-C10-C11 176°; C11-C12-P13-C14 176°; hydrogen bond N18-H···N8 2.10 Å, 2.73
- 3: C1-O2-C3-C4 -171°; S6-C7-N8-C9 60°; C7-N8-C9-C10 70°; N8-C9-C10-C11 163°; C11-C12-P13-C14 81°, 6.98
- 4: C1-O2-C3-C4 -159°; S6-C7-N8-C9 81°; C7-N8-C9-C10 -178°; N8-C9-C10-C11 54°; C11-C12-P13-C14 -71°, 8.57
- 5: C1-O2-C3-C4 -158°; S6-C7-N8-C9 167°; C7-N8-C9-C10 -100°; N8-C9-C10-C11 165°; C11-C12-P13-C14 -64°; hydrogen bond N18-H···N8 2.16 Å, 11.59

**CO[C@@H]1CCS[C@H](NC[C@H]2C[C@@H](P(C)C)N2C(N)=O)CC1**

- 1: C1-O2-C3-C4 -155°; S6-C7-N8-C9 154°; C7-N8-C9-C10 -87°; N8-C9-C10-C11 -174°; C11-C12-P13-C14 -75°; hydrogen bond N18-H···N8 2.16 Å, 0.00
- 2: C1-O2-C3-C4 73°; S6-C7-N8-C9 151°; C7-N8-C9-C10 175°; N8-C9-C10-C11 -56°; C11-C12-P13-C14 28°, 6.88
- 3: C1-O2-C3-C4 -81°; S6-C7-N8-C9 68°; C7-N8-C9-C10 177°; N8-C9-C10-C11 73°; C11-C12-P13-C14 40°, 7.02
- 4: C1-O2-C3-C4 -154°; S6-C7-N8-C9 -71°; C7-N8-C9-C10 -89°; N8-C9-C10-C11 -169°; C11-C12-P13-C14 39°; hydrogen bond N8-H···O19 2.24 Å, 12.02
- 5: C1-O2-C3-C4 -79°; S6-C7-N8-C9 70°; C7-N8-C9-C10 -171°; N8-C9-C10-C11 70°; C11-C12-P13-C14 -176°, 17.15